Conformers (calculated, isolated molecules, atoms numbered as in the SMILES, hydrogens last, machine-learned potential, ±0.4 kJ/mol)

CP(C)[C@H](NO)[P@](C)[C@](C)(CBr)c1ncnnc1COCCC#N:

conformer	shape	relative energy (kJ/mol)
1	C1-P2-C4-N5 -73°; P2-C4-N5-O6 76°; C4-N5-O6-H33 127°; P2-C4-P7-C8 169°; C4-P7-C9-C10 34°	0.0
2	C1-P2-C4-N5 -80°; P2-C4-N5-O6 79°; C4-N5-O6-H33 126°; P2-C4-P7-C8 172°; C4-P7-C9-C10 154°	15.3
3	C1-P2-C4-N5 69°; P2-C4-N5-O6 -51°; C4-N5-O6-H33 -118°; P2-C4-P7-C8 -35°; C4-P7-C9-C10 65°	19.7
4	C1-P2-C4-N5 -93°; P2-C4-N5-O6 57°; C4-N5-O6-H33 126°; P2-C4-P7-C8 -91°; C4-P7-C9-C10 46°	21.2
5	C1-P2-C4-N5 -163°; P2-C4-N5-O6 144°; C4-N5-O6-H33 125°; P2-C4-P7-C8 -145°; C4-P7-C9-C10 59°	22.7

CP(C)[C@H](NO)[P@](C)[C@@](C)(CBr)c1ncnnc1COCCC#N:

conformer	shape	relative energy (kJ/mol)
1	C1-P2-C4-N5 -171°; P2-C4-N5-O6 103°; C4-N5-O6-H33 129°; P2-C4-P7-C8 -179°; C4-P7-C9-C10 167°; hydrogen bond O6-H···N24 1.97 Å	0.0
2	C1-P2-C4-N5 -177°; P2-C4-N5-O6 71°; C4-N5-O6-H33 127°; P2-C4-P7-C8 175°; C4-P7-C9-C10 -76°	5.5
3	C1-P2-C4-N5 24°; P2-C4-N5-O6 60°; C4-N5-O6-H33 121°; P2-C4-P7-C8 -69°; C4-P7-C9-C10 -63°	6.3
4	C1-P2-C4-N5 -76°; P2-C4-N5-O6 -77°; C4-N5-O6-H33 103°; P2-C4-P7-C8 -93°; C4-P7-C9-C10 -56°	7.0
5	C1-P2-C4-N5 58°; P2-C4-N5-O6 76°; C4-N5-O6-H33 124°; P2-C4-P7-C8 -41°; C4-P7-C9-C10 -54°	19.2

N[C@H](OC(F)(F)F)[C@@]1([N+](=O)[O-])CS1:

conformer	shape	relative energy (kJ/mol)
1	H14-N1-C2-O3 53°; N1-C2-O3-C4 88°; C2-O3-C4-F5 62°; N1-C2-C8-N9 -170°; C2-C8-N9-O10 -167°	0.0
2	H14-N1-C2-O3 -69°; N1-C2-O3-C4 100°; C2-O3-C4-F5 -55°; N1-C2-C8-N9 65°; C2-C8-N9-O10 160°; hydrogen bond N1-H···O11 2.17 Å	1.6
3	H14-N1-C2-O3 50°; N1-C2-O3-C4 106°; C2-O3-C4-F5 -56°; N1-C2-C8-N9 -58°; C2-C8-N9-O10 -47°	5.2
4	H14-N1-C2-O3 78°; N1-C2-O3-C4 102°; C2-O3-C4-F5 -56°; N1-C2-C8-N9 66°; C2-C8-N9-O10 -30°; hydrogen bond N1-H···O10 2.19 Å	13.6
5	H14-N1-C2-O3 -52°; N1-C2-O3-C4 111°; C2-O3-C4-F5 -177°; N1-C2-C8-N9 -59°; C2-C8-N9-O10 -23°	14.8